Calculated deprotonation enthalpies (isolated molecules, 298.15 K, ±0.6 kcal/mol)

**CC(=O)CNS(=O)(=O)c1cccc(C(C)=O)c1**

| ion formed | atom | deprotonation enthalpy (kcal/mol) |
| --- | --- | --- |
| CC(=O)C[N-]S(=O)(=O)c1cccc(C(C)=O)c1 | N | 332.5 |
| CC(=O)[CH-]NS(=O)(=O)c1cccc(C(C)=O)c1 | C | 336.6 |
| [CH2-]C(=O)CNS(=O)(=O)c1cccc(C(C)=O)c1 | C | 340.8 |
| [CH2-]C(=O)c1cccc(S(=O)(=O)NCC(C)=O)c1 | C | 346.6 |

**COCc1cccc(OP(=O)(O)O)c1**

| ion formed | atom | deprotonation enthalpy (kcal/mol) |
| --- | --- | --- |
| COCc1cccc(OP(=O)([O-])O)c1 | O | 320.4 |

**CS(=O)(=O)C=C=CCOC(F)(F)F**

| ion formed | atom | deprotonation enthalpy (kcal/mol) |
| --- | --- | --- |
| [CH2-]S(=O)(=O)C=C=CCOC(F)(F)F | C | 355.4 |

**Fc1cscc1S**

| ion formed | atom | deprotonation enthalpy (kcal/mol) |
| --- | --- | --- |
| Fc1cscc1[S-] | S | 336.2 |

**Cc1cccc(S(=O)(=O)NCO)c1**

| ion formed | atom | deprotonation enthalpy (kcal/mol) |
| --- | --- | --- |
| Cc1cccc(S(=O)(=O)[N-]CO)c1 | N | 338.9 |

**CS(=O)(=O)c1nc2ccc(Cl)cc2[nH]1**

| ion formed | atom | deprotonation enthalpy (kcal/mol) |
| --- | --- | --- |
| CS(=O)(=O)c1nc2ccc(Cl)cc2[n-]1 | N | 322.8 |
| [CH2-]S(=O)(=O)c1nc2ccc(Cl)cc2[nH]1 | C | 350.9 |

**C=CCC=COCC(=C)O**

| ion formed | atom | deprotonation enthalpy (kcal/mol) |
| --- | --- | --- |
| C=CCC=COCC(=C)[O-] | O | 350.5 |